Geometry, calculated (isolated molecules, Å, at the energy minimum)

36
C14H22
C -0.27 1.95 2.71
C 1.80 0.77 1.31
C 0.29 -2.11 1.08
H 3.08 1.52 2.86
C 0.26 -0.11 -0.48
H 0.15 -0.22 -3.28
H -0.23 2.75 -2.38
H 1.08 -2.53 -1.48
C 2.07 1.45 2.49
C -1.86 -1.49 0.01
C -0.50 0.80 -1.48
H 0.48 2.63 -0.77
H 1.25 -0.30 -0.92
H -1.54 1.23 1.15
H 0.03 -1.54 1.97
H -0.32 -3.51 -1.04
H -2.22 -2.51 0.20
H -2.38 -1.11 -0.86
C 0.00 -2.50 -1.32
H -0.05 -3.14 1.21
H -0.47 -2.26 -2.27
H -1.15 0.94 -3.52
C 0.30 2.09 -1.70
H 1.38 -2.13 1.00
H -1.50 -0.62 -2.81
C 1.03 2.04 3.20
C 0.51 0.66 0.81
H 1.27 1.85 -2.15
H -2.13 -0.88 0.87
C -0.52 1.27 1.52
H 2.62 0.31 0.77
H 1.23 2.58 4.12
H -1.46 1.07 -1.04
C -0.34 -1.53 -0.19
H -1.08 2.42 3.24
C -0.77 0.18 -2.84

Structure: CC(C)[C@@H](c1ccccc1)C(C)(C)C

50
C16H26N6OS
H 2.58 2.28 2.41
H -0.31 1.15 -3.78
C 2.23 1.70 -2.91
H -2.46 -2.34 4.66
H -1.79 -0.95 0.03
N 2.37 1.51 1.80
N 0.98 1.48 1.54
C -0.30 1.39 -2.71
S -1.78 -0.90 -2.52
H 1.20 1.11 4.19
C -1.87 -0.57 2.66
C -3.91 -0.49 1.25
H 2.65 0.65 2.27
C 0.87 -0.84 -2.17
H -3.62 -1.36 3.10
C 2.98 0.71 -2.02
O 3.69 1.39 -0.99
C -0.35 0.08 -1.92
H 3.76 0.28 -2.65
H 1.05 -0.84 -3.25
C -0.92 -2.51 -2.44
C 2.15 -0.44 -1.43
H -1.53 -3.23 -1.89
H -1.22 1.94 -2.49
N -3.08 -1.13 2.27
H -2.02 -1.29 5.84
N -2.38 -1.36 4.90
H 0.78 1.33 0.56
N -0.43 -0.10 4.52
H 2.06 1.23 -3.89
C 0.36 0.61 3.72
C -1.10 -0.16 0.34
H -3.65 0.57 1.14
C 0.91 2.27 -2.40
H 1.16 -2.99 -2.04
C 0.42 -2.24 -1.77
H 0.74 3.23 -2.90
H 2.80 -1.32 -1.36
H -3.83 -0.97 0.28
H 3.17 1.44 -0.17
H 1.88 -0.20 -0.40
H 2.94 2.51 -3.09
H 0.30 -2.28 -0.68
H -4.95 -0.55 1.57
C -1.51 -0.67 4.02
C 0.14 0.73 2.35
C -0.98 0.06 1.78
N -0.39 0.45 -0.52
H -0.78 -2.87 -3.46
H 0.97 2.49 -1.34

Structure: CNc1c(N)ncc(NN)c1/C=N/[C@@]12CCC[C@@H](O)C[C@H]1CCS2

50
C16H26N6OS
C -1.54 2.58 2.11
H -0.23 -4.57 -0.97
H -2.24 2.08 2.79
N 1.22 -4.04 0.40
N 0.39 0.82 -1.35
H 2.13 0.07 -1.93
C -0.19 0.40 1.83
H 3.10 -2.61 2.47
H 0.84 0.08 1.68
H 0.51 2.44 1.56
O -1.29 3.90 2.58
C -1.20 2.36 -0.44
H -3.01 1.92 0.64
N -0.42 -2.31 -2.41
H -0.86 2.84 -2.50
C 0.41 -3.77 -0.64
C 2.05 -3.09 0.82
H -1.74 -3.31 -3.48
C -2.79 1.94 -2.27
H 4.56 -1.04 -0.67
H -0.90 -1.04 0.41
H -2.13 4.37 2.61
C 2.09 -1.81 0.25
C -0.90 0.85 -0.64
C -0.19 1.89 2.19
H -3.74 2.14 -1.77
H -0.59 -1.33 -2.59
H 5.02 -0.35 0.90
H -0.25 2.84 -0.22
H 4.69 -2.08 0.75
H -2.39 -2.58 -2.17
H -2.94 1.99 -3.34
C -2.17 2.62 0.70
H -2.60 3.62 0.56
H 2.58 -4.21 2.38
H -2.11 0.10 0.92
C -1.06 0.01 0.64
C -1.69 2.88 -1.79
H 2.72 0.08 0.50
H -0.55 -0.18 2.68
H 0.17 2.01 3.21
C 4.39 -1.10 0.41
H -2.04 3.90 -1.72
N -1.59 -3.10 -2.50
N 2.91 -3.41 1.87
N 2.99 -0.85 0.78
C 0.35 -2.53 -1.26
C 1.22 -0.15 -1.37
C 1.19 -1.52 -0.77
S -2.21 0.28 -1.82

Structure: CNc1c(N)ncc(NN)c1/C=N\[C@@]12CCC[C@@H](O)C[C@@H]1CCS2

45
C16H21N3O3S2
C 1.91 2.43 -1.87
C 0.14 -2.45 -1.32
H -2.50 -1.41 2.46
H -2.19 -1.99 0.11
H -3.84 1.23 0.61
H 1.43 3.14 -2.52
C -3.34 0.07 -1.21
H 3.35 1.73 -3.31
H 0.30 3.05 1.95
H -1.80 -0.96 -3.46
S 3.89 -0.53 0.79
C -1.64 -1.04 0.01
O 2.03 0.67 2.41
C -0.61 1.43 3.01
H 1.17 -2.78 -1.45
H -1.22 0.42 -1.46
H 5.77 -0.51 -0.72
H -3.50 1.00 -1.75
S 0.12 -1.44 0.19
H 5.56 -2.03 0.18
H -2.24 -2.30 -2.38
O -0.24 -1.77 -2.48
C 2.03 1.44 0.18
H -4.23 -0.50 0.70
C -1.61 -1.40 -2.48
N 1.43 2.31 -0.63
C -0.92 -0.05 3.05
C 5.05 -1.25 -0.38
N 3.57 0.77 -1.51
H -0.10 -0.63 2.64
H -0.51 1.87 0.93
H -1.04 -0.32 4.09
H -0.51 -3.31 -1.15
O -1.02 2.17 3.88
C -3.51 0.23 0.32
C 0.13 1.99 1.81
C -2.23 -0.35 2.31
H 4.54 -1.68 -1.24
N -2.17 -0.02 0.89
H -3.02 0.26 2.75
C -1.90 -0.43 -1.36
C 2.97 1.65 -2.30
C 1.45 1.31 1.55
C 3.12 0.65 -0.26
H -4.05 -0.66 -1.59

Structure: CSc1nccnc1C(=O)CC(=O)CCN1CC[C@@H]2COCS[C@H]21

23
C9H12FN
H 0.30 1.69 1.77
H 2.29 -0.02 -0.81
C 1.49 0.03 -0.07
H -1.48 3.00 -0.36
C -0.75 -2.62 -1.58
C 0.13 -1.55 -1.48
H -0.20 3.83 0.53
C -0.23 1.68 0.82
H 0.47 -1.05 -2.38
H 0.40 -1.59 1.88
C -0.78 -2.91 0.67
H -1.10 -2.95 -2.55
N -1.21 -3.31 -0.53
H 0.28 1.37 -1.25
F 1.74 2.36 -0.30
C 0.57 -1.14 -0.22
H 1.95 0.03 0.92
C -0.93 3.02 0.58
H -1.16 -3.48 1.52
H -1.63 3.24 1.38
C 0.76 1.35 -0.27
H -0.97 0.88 0.86
C 0.09 -1.86 0.87

Structure: CC[C@@H](F)Cc1ccncc1